**Geometry and vibrations, computed (isolated molecules, Å, at the energy minimum)**

**O=C(/C=C/c1cccs1)COc1ccccc1, C14H12O2S**

29
O=C(/C=C/c1cccs1)COc1ccccc1 C14H12O2S
H 2.310 -1.219 2.715
H -1.232 -1.092 2.200
C 1.063 3.088 -3.340
C -1.367 -3.430 -0.876
C 0.810 2.600 -0.931
C 0.761 2.016 0.386
H -1.404 -4.081 -1.738
C -1.252 -1.750 1.344
C -2.545 -2.909 -0.342
C 1.066 0.746 0.704
C 0.950 0.292 2.101
O 0.648 1.025 3.024
C -0.142 -3.119 -0.310
H 0.641 -1.499 3.226
H 0.781 -3.515 -0.708
H 0.362 5.115 -3.098
H -3.382 -1.662 1.186
C 0.594 4.166 -2.642
C 1.269 -1.168 2.398
H 0.438 2.672 1.188
S 1.329 1.734 -2.329
C 0.450 3.886 -1.261
H 0.094 4.593 -0.527
O 1.172 -2.027 1.283
H 1.380 0.026 -0.041
C -0.084 -2.278 0.803
C -2.478 -2.075 0.763
H -3.499 -3.152 -0.785
H 1.267 3.019 -4.395

Frequencies (harmonic, cm-1): 17, 22, 39, 68, 78, 96, 135, 179, 220, 261, 275, 310, 358, 419, 426, 486, 513, 521, 541, 572, 594, 613, 631, 651, 704, 718, 718, 765, 766, 799, 834, 836, 867, 871, 904, 915, 921, 980, 998, 1004, 1014, 1024, 1046, 1066, 1100, 1100, 1110, 1170, 1172, 1199, 1226, 1253, 1267, 1290, 1312, 1332, 1334, 1362, 1378, 1401, 1467, 1482, 1493, 1534, 1558, 1638, 1648, 1653, 1740, 3056, 3113, 3160, 3185, 3189, 3192, 3204, 3211, 3213, 3216, 3229, 3254
Zero-point energy: 6.089 eV
Entropy at 298.15 K (vibrations below 60 cm^-1 counted as 60): 519.8 J/(mol K)
Rotational constants (GHz): 0.625, 0.246, 0.205

**O=C(/C=C\c1ccncc1)CCCl, C10H10ClNO**

23
O=C(/C=C\c1ccncc1)CCCl C10H10ClNO
H 2.457 1.332 1.200
H 0.762 -1.078 -1.039
C -2.127 -1.962 0.957
H 1.918 -0.461 2.630
C 1.648 0.676 0.900
H 0.217 3.564 -2.418
C -1.180 -0.844 1.324
C 0.647 -0.033 -1.290
C 0.914 2.290 -0.837
H -1.519 -0.392 2.263
C 1.057 0.968 -0.413
C 0.232 -1.328 1.596
C 0.346 2.544 -2.077
Cl -1.822 -2.558 -0.701
H -0.244 -0.440 -3.199
C 1.321 -0.319 1.738
H -3.157 -1.624 0.976
C 0.090 0.326 -2.512
H 1.230 3.109 -0.206
N -0.068 1.589 -2.915
H -1.998 -2.813 1.618
O 0.463 -2.496 1.830
H -1.187 -0.050 0.579

Frequencies (harmonic, cm-1): 32, 38, 65, 87, 107, 167, 222, 242, 276, 366, 388, 408, 464, 524, 557, 591, 674, 677, 715, 739, 761, 774, 822, 864, 891, 948, 969, 984, 996, 1006, 1008, 1063, 1091, 1110, 1130, 1192, 1210, 1228, 1243, 1253, 1283, 1337, 1362, 1397, 1426, 1444, 1449, 1479, 1529, 1596, 1642, 1675, 1746, 3023, 3106, 3120, 3154, 3172, 3174, 3178, 3180, 3194, 3202
Zero-point energy: 4.882 eV
Entropy at 298.15 K (vibrations below 60 cm^-1 counted as 60): 461.6 J/(mol K)
Rotational constants (GHz): 1.008, 0.524, 0.385

**O=C(/C=C/c1ccncc1)C[SiH3], C9H11NOSi**

23
O=C(/C=C/c1ccncc1)C[SiH3] C9H11NOSi
C -0.335 -1.313 1.162
C 1.022 -1.549 1.396
H -0.658 2.259 -3.911
N 0.550 -3.670 2.429
C -0.744 -3.441 2.205
C 1.405 -2.724 2.024
H -1.923 0.007 0.466
H 1.776 -0.831 1.106
H -1.428 -4.211 2.536
H -2.293 -2.165 1.438
H 1.288 1.141 -3.041
Si 0.573 2.430 -3.122
C 0.136 3.012 -1.383
H 0.972 0.810 -0.089
C -0.845 -0.110 0.504
C -0.110 0.854 -0.065
H 1.449 3.429 -3.762
H 2.452 -2.920 2.216
H -0.375 3.971 -1.455
C -0.770 2.025 -0.704
H 1.066 3.134 -0.825
C -1.230 -2.293 1.588
O -1.978 2.155 -0.712

Frequencies (harmonic, cm-1): 18, 34, 79, 90, 96, 130, 164, 239, 270, 311, 382, 473, 508, 522, 532, 579, 616, 676, 696, 739, 779, 829, 852, 866, 878, 894, 933, 944, 964, 968, 980, 1005, 1008, 1015, 1066, 1090, 1108, 1162, 1211, 1225, 1243, 1264, 1326, 1339, 1368, 1444, 1449, 1531, 1600, 1642, 1672, 1743, 2253, 2263, 2277, 3054, 3126, 3162, 3175, 3176, 3178, 3196, 3203
Zero-point energy: 4.749 eV
Entropy at 298.15 K (vibrations below 60 cm^-1 counted as 60): 465.8 J/(mol K)
Rotational constants (GHz): 2.070, 0.310, 0.285

**O=C(O)/C=C/C(=O)CCc1ccccc1, C12H12O3**

27
O=C(O)/C=C/C(=O)CCc1ccccc1 C12H12O3
C 1.008 0.052 -1.851
H -2.854 0.117 -1.091
O -0.907 0.621 -3.044
O 3.632 0.607 -1.211
H -0.252 2.977 1.606
C -0.468 1.917 1.613
C -0.414 -0.140 -2.232
C -1.518 -0.003 0.579
H 0.618 1.542 3.427
H 1.098 -1.255 -0.177
C -1.258 -1.227 -1.602
O 3.536 -0.806 0.528
C -2.241 -0.627 -0.582
H 4.524 0.698 -0.854
C -1.039 -0.797 1.621
C -0.273 -0.247 2.642
C 1.606 -0.550 -0.818
H -2.902 -1.419 -0.231
H 1.540 0.780 -2.448
H -1.817 -1.695 -2.412
H -1.262 -1.858 1.628
C -1.231 1.361 0.591
H 0.097 -0.877 3.438
H -1.599 1.988 -0.212
C 3.003 -0.281 -0.417
C 0.019 1.113 2.637
H -0.643 -1.989 -1.126

Frequencies (harmonic, cm-1): 20, 26, 45, 57, 91, 123, 134, 162, 196, 263, 338, 354, 411, 414, 489, 500, 550, 559, 587, 628, 630, 653, 713, 752, 766, 784, 796, 862, 889, 915, 926, 964, 980, 990, 1007, 1012, 1019, 1028, 1050, 1101, 1151, 1174, 1195, 1200, 1214, 1233, 1266, 1274, 1314, 1332, 1353, 1367, 1376, 1399, 1488, 1491, 1499, 1534, 1632, 1654, 1673, 1727, 1799, 3054, 3065, 3105, 3122, 3163, 3173, 3188, 3197, 3198, 3209, 3220, 3780
Zero-point energy: 5.865 eV
Entropy at 298.15 K (vibrations below 60 cm^-1 counted as 60): 498.3 J/(mol K)
Rotational constants (GHz): 0.669, 0.546, 0.373

**O=C(O)/C=C/C(=O)Cc1ccc(F)cc1, C11H9FO3**

24
O=C(O)/C=C/C(=O)Cc1ccc(F)cc1 C11H9FO3
C 1.089 2.125 -1.579
C -1.175 -1.020 0.304
H 0.534 3.050 -1.638
H -2.296 0.463 1.378
C -1.597 -0.494 -1.047
O -1.709 1.882 -1.292
C 0.469 0.960 -1.384
C -0.385 -1.914 2.800
H -1.589 -0.352 3.622
H 1.047 0.046 -1.322
H -1.233 -1.160 -1.832
C -1.016 0.888 -1.258
C 0.092 -2.563 1.677
H 0.053 -2.604 -0.462
F -0.004 -2.348 4.011
H -2.680 -0.417 -1.122
O 3.295 1.212 -1.698
C 2.562 2.167 -1.718
C -1.242 -0.830 2.719
H 0.759 -3.404 1.786
C -0.310 -2.104 0.426
C -1.631 -0.387 1.462
O 3.003 3.429 -1.875
H 3.964 3.374 -1.959

Frequencies (harmonic, cm-1): 19, 25, 31, 70, 106, 126, 139, 172, 272, 277, 318, 381, 421, 424, 452, 501, 520, 573, 600, 640, 647, 676, 728, 738, 804, 832, 847, 864, 884, 902, 942, 959, 978, 980, 1011, 1035, 1100, 1124, 1162, 1178, 1218, 1225, 1268, 1277, 1301, 1321, 1326, 1343, 1394, 1450, 1477, 1552, 1643, 1658, 1693, 1755, 1802, 3055, 3124, 3181, 3181, 3185, 3211, 3217, 3218, 3773
Zero-point energy: 4.854 eV
Entropy at 298.15 K (vibrations below 60 cm^-1 counted as 60): 493.5 J/(mol K)
Rotational constants (GHz): 0.915, 0.287, 0.248

**O=C(O)/C=C/C(=O)Cc1ccncc1, C10H9NO3**

23
O=C(O)/C=C/C(=O)Cc1ccncc1 C10H9NO3
C -1.303 1.006 0.376
H -0.159 1.046 2.185
C 1.494 1.692 -0.724
H 0.845 2.425 -1.185
C 2.037 0.180 1.030
C 1.161 1.121 0.502
O -2.046 1.767 -0.205
C 3.194 -0.139 0.325
C -0.125 1.498 1.193
C 2.673 1.309 -1.349
H -3.168 -0.407 -0.951
C -2.467 -1.020 -0.404
N 3.522 0.407 -0.846
H -3.678 -3.821 -1.217
O -3.648 -2.856 -1.235
C -1.475 -0.473 0.303
H 2.950 1.743 -2.300
H 1.832 -0.299 1.978
C -2.616 -2.493 -0.450
O -1.919 -3.284 0.129
H 3.889 -0.867 0.722
H -0.213 2.578 1.287
H -0.781 -1.112 0.835

Frequencies (harmonic, cm-1): 21, 25, 31, 77, 114, 129, 143, 213, 272, 305, 358, 383, 473, 504, 518, 588, 603, 650, 678, 685, 746, 770, 816, 858, 885, 888, 905, 941, 977, 982, 1006, 1008, 1010, 1092, 1096, 1118, 1163, 1215, 1231, 1244, 1266, 1279, 1306, 1329, 1372, 1394, 1446, 1478, 1531, 1612, 1645, 1693, 1756, 1802, 3059, 3128, 3172, 3175, 3185, 3190, 3193, 3211, 3771
Zero-point energy: 4.756 eV
Entropy at 298.15 K (vibrations below 60 cm^-1 counted as 60): 475.7 J/(mol K)
Rotational constants (GHz): 1.118, 0.353, 0.306